## Effects of one substituent (computed, isolated molecules, 298.15 K, machine-learned potential, ±0.5 kcal/mol)

### Bond dissociation enthalpy

| substituent | molecule | product | bond dissociation enthalpy (kcal/mol) |
| --- | --- | --- | --- |
| ethynyl | C#CCc1cccc(P(C)(C)=O)c1 | C#C[CH2] + CP(C)(=O)c1c[c]ccc1 | 91.5 |
| carboxy | CP(C)(=O)c1cccc(CC(=O)O)c1 | CP(C)(=O)c1c[c]ccc1 + [CH2]C(=O)O | 98.3 |
| hydroxy | CP(C)(=O)c1cccc(CO)c1 | CP(C)(=O)c1c[c]ccc1 + [CH2]O | 99.3 |
| cyclopropyl | CP(C)(=O)c1cccc(CC2CC2)c1 | CP(C)(=O)c1c[c]ccc1 + [CH2]C1CC1 | 100.4 |
| H | Cc1cccc(P(C)(C)=O)c1 | [CH3] + CP(C)(=O)c1c[c]ccc1 | 103.5 |
| fluoro | CP(C)(=O)c1cccc(CF)c1 | CP(C)(=O)c1c[c]ccc1 + [CH2]F | 103.6 |
| benzyl | CP(C)(=O)c1cccc(CCc2ccccc2)c1 | CP(C)(=O)c1c[c]ccc1 + [CH2]Cc1ccccc1 | 105.9 |

| substituent | molecule | product | bond dissociation enthalpy (kcal/mol) |
| --- | --- | --- | --- |
| ethyl | CCCC(=O)OCC(=O)O | CCCC(=O)O[CH]C(=O)O + [H] | 92.8 |
| vinyl | C=CCC(=O)OCC(=O)O | C=CCC(=O)O[CH]C(=O)O + [H] | 93.1 |
| tert-butyl | CC(C)(C)CC(=O)OCC(=O)O | CC(C)(C)CC(=O)O[CH]C(=O)O + [H] | 93.3 |
| benzyl | O=C(O)COC(=O)CCc1ccccc1 | O=C(O)[CH]OC(=O)CCc1ccccc1 + [H] | 93.4 |
| acetamido | CC(=O)NCC(=O)OCC(=O)O | CC(=O)NCC(=O)O[CH]C(=O)O + [H] | 94.0 |
| acetoxy | CC(=O)OCC(=O)OCC(=O)O | CC(=O)OCC(=O)O[CH]C(=O)O + [H] | 94.1 |
| methylsulfonyl | CS(=O)(=O)CC(=O)OCC(=O)O | CS(=O)(=O)CC(=O)O[CH]C(=O)O + [H] | 94.7 |
| fluoro | O=C(O)COC(=O)CF | O=C(O)[CH]OC(=O)CF + [H] | 96.5 |

### Deprotonation enthalpy

| substituent | molecule | product | deprotonation enthalpy (kcal/mol) |
| --- | --- | --- | --- |
| nitro | O=[N+]([O-])C1CN=NN1 | O=[N+]([O-])[C-]1CN=NN1 | 346.4 |
| formyl | O=CC1CN=NN1 | O=C[C-]1CN=NN1 | 351.7 |
| acetyl | CC(=O)C1CN=NN1 | CC(=O)[C-]1CN=NN1 | 354.6 |
| methylsulfonyl | CS(=O)(=O)C1CN=NN1 | CS(=O)(=O)[C-]1CN=NN1 | 356.0 |
| carboxy | O=C(O)C1CN=NN1 | O=C(O)[C-]1CN=NN1 | 357.6 |
| cyano | N#CC1CN=NN1 | N#C[C-]1CN=NN1 | 359.6 |